# Conformers (calculated, isolated molecules, atoms numbered as in the SMILES, hydrogens last, machine-learned potential, ±0.4 kJ/mol)

## CCc1c([N+](=O)[O-])nc2cc(F)c(N)cc2c1N(/C=N\O)CCN

conformer	shape	ΔE (kJ/mol)
1	C1-C2-C3-C4 81°; C3-C4-N5-O6 74°; C11-C13-N14-H31 -156°; C16-C17-N18-C19 -63°; C17-N18-C19-N20 -22°	0.0
2	C1-C2-C3-C4 71°; C3-C4-N5-O6 -118°; C11-C13-N14-H31 -161°; C16-C17-N18-C19 -127°; C17-N18-C19-N20 40°	5.4
3	C1-C2-C3-C4 -66°; C3-C4-N5-O6 -61°; C11-C13-N14-H31 -156°; C16-C17-N18-C19 -62°; C17-N18-C19-N20 -21°	5.7
4	C1-C2-C3-C4 92°; C3-C4-N5-O6 108°; C11-C13-N14-H31 160°; C16-C17-N18-C19 -92°; C17-N18-C19-N20 -169°	12.1
5	C1-C2-C3-C4 -91°; C3-C4-N5-O6 69°; C11-C13-N14-H31 -157°; C16-C17-N18-C19 -62°; C17-N18-C19-N20 -34°	12.7

## CCc1c[nH]c(C(=O)NCCF)n1

conformer	shape	ΔE (kJ/mol)
1	C1-C2-C3-C4 -117°; N5-C6-C7-O8 0°; C6-C7-N9-C10 -176°; C7-N9-C10-C11 83°; N9-C10-C11-F12 65°	0.0
2	C1-C2-C3-C4 -115°; N5-C6-C7-O8 0°; C6-C7-N9-C10 178°; C7-N9-C10-C11 -83°; N9-C10-C11-F12 -65°	0.1
3	C1-C2-C3-C4 -118°; N5-C6-C7-O8 -1°; C6-C7-N9-C10 -180°; C7-N9-C10-C11 -120°; N9-C10-C11-F12 -62°	0.7
4	C1-C2-C3-C4 -3°; N5-C6-C7-O8 -1°; C6-C7-N9-C10 178°; C7-N9-C10-C11 -109°; N9-C10-C11-F12 -63°	1.0
5	C1-C2-C3-C4 -115°; N5-C6-C7-O8 0°; C6-C7-N9-C10 -179°; C7-N9-C10-C11 -83°; N9-C10-C11-F12 -179°	4.3

## CCc1c[nH]c(CCCc2cc(CCc3cncnc3)no2)c1

conformer	shape	ΔE (kJ/mol)
1	C1-C2-C3-C4 -114°; N5-C6-C7-C8 -55°; C6-C7-C8-C9 -56°; C7-C8-C9-C10 78°; C8-C9-C10-C11 -119°	0.0
2	C1-C2-C3-C4 -113°; N5-C6-C7-C8 91°; C6-C7-C8-C9 -61°; C7-C8-C9-C10 -63°; C8-C9-C10-C11 -91°	11.2
3	C1-C2-C3-C4 -125°; N5-C6-C7-C8 -58°; C6-C7-C8-C9 -55°; C7-C8-C9-C10 -65°; C8-C9-C10-C11 88°	12.2
4	C1-C2-C3-C4 118°; N5-C6-C7-C8 108°; C6-C7-C8-C9 -82°; C7-C8-C9-C10 58°; C8-C9-C10-C11 69°	12.8
5	C1-C2-C3-C4 121°; N5-C6-C7-C8 65°; C6-C7-C8-C9 56°; C7-C8-C9-C10 59°; C8-C9-C10-C11 -119°	14.3

## CCc1c[nH]c(Cc2ccccc2)c1

conformer	shape	ΔE (kJ/mol)
1	C1-C2-C3-C4 115°; N5-C6-C7-C8 -52°; C6-C7-C8-C9 136°	0.0
2	C1-C2-C3-C4 -115°; N5-C6-C7-C8 48°; C6-C7-C8-C9 62°	0.1
3	C1-C2-C3-C4 113°; N5-C6-C7-C8 -40°; C6-C7-C8-C9 -67°	0.2
4	C1-C2-C3-C4 -115°; N5-C6-C7-C8 -39°; C6-C7-C8-C9 -62°	0.2
5	C1-C2-C3-C4 -111°; N5-C6-C7-C8 -41°; C6-C7-C8-C9 -74°	0.3

## CCc1c[nH]c(OC(F)(F)F)n1

conformer	shape	ΔE (kJ/mol)
1	C1-C2-C3-C4 -117°; N5-C6-O7-C8 -172°; C6-O7-C8-F9 -64°	0.0
2	C1-C2-C3-C4 118°; N5-C6-O7-C8 -83°; C6-O7-C8-F9 -176°	2.6

## CCc1cc(B(O)O)c(Oc2cccnc2)c(O)c1S(C)(=O)=O

conformer	shape	ΔE (kJ/mol)
1	C1-C2-C3-C4 -85°; C4-C5-B6-O7 -6°; C5-B6-O7-H30 179°; C5-B6-O8-H31 0°; C5-C9-O10-C11 -117°; hydrogen bond O18-H···O22 1.68 Å	0.0
2	C1-C2-C3-C4 -85°; C4-C5-B6-O7 173°; C5-B6-O7-H30 0°; C5-B6-O8-H31 179°; C5-C9-O10-C11 -116°; hydrogen bond O18-H···O22 1.68 Å	0.0
3	C1-C2-C3-C4 -85°; C4-C5-B6-O7 172°; C5-B6-O7-H30 0°; C5-B6-O8-H31 179°; C5-C9-O10-C11 -114°; hydrogen bond O18-H···O22 1.69 Å	1.3
4	C1-C2-C3-C4 -97°; C4-C5-B6-O7 7°; C5-B6-O7-H30 -179°; C5-B6-O8-H31 0°; C5-C9-O10-C11 117°; hydrogen bond O18-H···O22 1.74 Å	5.4
5	C1-C2-C3-C4 -81°; C4-C5-B6-O7 -165°; C5-B6-O7-H30 -179°; C5-B6-O8-H31 -177°; C5-C9-O10-C11 72°	46.3